# Calculated bond lengths and angles (gas phase, atoms numbered as in the SMILES, hydrogens last)

## C[P@](CBr)[C@H](O[C@@H]1CC[C@@]1(C)C(F)(F)F)c1cccc2nn[nH]c12

bond: length (Å)
C1-P2: 1.838
P2-C3: 1.843
C3-Br4: 1.945
P2-C5: 1.864
C5-O6: 1.421
O6-C7: 1.410
C7-C8: 1.540
C8-C9: 1.549
C9-C10: 1.549
C10-C11: 1.520
C10-C12: 1.506
C12-F13: 1.337
C12-F14: 1.348
C12-F15: 1.337
C5-C16: 1.505
C16:C17: 1.384
C17:C18: 1.411
C18:C19: 1.379
C19:C20: 1.400
C20:N21: 1.377
N21:N22: 1.291
N22:N23: 1.351
N23:C24: 1.359
C10-C7: 1.541
C24:C16: 1.404
C24:C20: 1.398
C1-H25: 1.090
C1-H26: 1.089
C1-H27: 1.089
C3-H28: 1.086
C3-H29: 1.086
C5-H30: 1.096
C7-H31: 1.094
C8-H32: 1.088
C8-H33: 1.086
C9-H34: 1.087
C9-H35: 1.086
C11-H36: 1.089
C11-H37: 1.089
C11-H38: 1.088
C17-H39: 1.083
C18-H40: 1.080
C19-H41: 1.080
N23-H42: 1.005

angle: value (degrees)
C1-P2-C3: 97.1
C1-P2-C5: 100.1
C3-P2-C5: 98.2
P2-C3-Br4: 110.5
P2-C5-O6: 110.4
P2-C5-C16: 109.7
O6-C5-C16: 112.3
C5-O6-C7: 112.8
O6-C7-C8: 120.1
O6-C7-C10: 113.8
C8-C7-C10: 89.2
C7-C8-C9: 87.3
C8-C9-C10: 88.5
C9-C10-C11: 112.5

## C[P@](CBr)[C@H]1NC[C@@H](Br)[C@H](CO)S1

bond: length (Å)
C1-P2: 1.829
P2-C3: 1.834
C3-Br4: 1.958
P2-C5: 1.852
C5-N6: 1.443
N6-C7: 1.453
C7-C8: 1.526
C8-Br9: 1.956
C8-C10: 1.524
C10-C11: 1.530
C11-O12: 1.407
C10-S13: 1.820
S13-C5: 1.835
C1-H14: 1.089
C1-H15: 1.090
C1-H16: 1.088
C3-H17: 1.086
C3-H18: 1.086
C5-H19: 1.092
N6-H20: 1.015
C7-H21: 1.093
C7-H22: 1.088
C8-H23: 1.089
C10-H24: 1.090
C11-H25: 1.091
C11-H26: 1.095
O12-H27: 0.964

angle: value (degrees)
C1-P2-C3: 101.8
C1-P2-C5: 100.7
C3-P2-C5: 98.4
P2-C3-Br4: 117.6
P2-C5-N6: 108.5
P2-C5-S13: 108.5
N6-C5-S13: 114.2
C5-N6-C7: 112.9
N6-C7-C8: 115.0
C7-C8-Br9: 108.9
C7-C8-C10: 114.7
Br9-C8-C10: 110.1
C8-C10-C11: 111.4
C8-C10-S13: 112.9

## C[P@](CBr)c1ncsn1

bond: length (Å)
C1-P2: 1.824
P2-C3: 1.834
C3-Br4: 1.952
P2-C5: 1.822
C5:N6: 1.374
N6:C7: 1.306
C7:S8: 1.703
S8:N9: 1.649
N9:C5: 1.316
C1-H10: 1.088
C1-H11: 1.089
C1-H12: 1.088
C3-H13: 1.087
C3-H14: 1.086
C7-H15: 1.079

angle: value (degrees)
C1-P2-C3: 103.1
C1-P2-C5: 100.1
C3-P2-C5: 97.7
P2-C3-Br4: 116.7
P2-C5-N6: 118.6
P2-C5-N9: 122.2
N6-C5-N9: 119.2
C5-N6-C7: 108.1
N6-C7-S8: 112.5
C7-S8-N9: 92.6
S8-N9-C5: 107.6

## C[P@](CC#CC(C)(C)CCCO)[C@H]1S[C@H](C#N)Cc2nnccc21

bond: length (Å)
C1-P2: 1.833
P2-C3: 1.857
C3-C4: 1.456
C4#C5: 1.209
C5-C6: 1.472
C6-C7: 1.532
C6-C8: 1.531
C6-C9: 1.540
C9-C10: 1.527
C10-C11: 1.515
C11-O12: 1.423
P2-C13: 1.876
C13-S14: 1.828
S14-C15: 1.814
C15-C16: 1.465
C16#N17: 1.157
C15-C18: 1.530
C18-C19: 1.501
C19:N20: 1.335
N20:N21: 1.327
N21:C22: 1.332
C22:C23: 1.389
C23:C24: 1.386
C24-C13: 1.495
C24:C19: 1.403
C1-H25: 1.090
C1-H26: 1.089
C1-H27: 1.091
C3-H28: 1.093
C3-H29: 1.092
C7-H30: 1.091
C7-H31: 1.089
C7-H32: 1.089
C8-H33: 1.089
C8-H34: 1.091
C8-H35: 1.088
C9-H36: 1.091
C9-H37: 1.094
C10-H38: 1.093
C10-H39: 1.091
C11-H40: 1.093
C11-H41: 1.095
O12-H42: 0.963
C13-H43: 1.089
C15-H44: 1.090
C18-H45: 1.090
C18-H46: 1.089
C22-H47: 1.081
C23-H48: 1.082

angle: value (degrees)
C1-P2-C3: 99.0
C1-P2-C13: 101.1
C3-P2-C13: 101.1
P2-C3-C4: 110.7
C3-C4-C5: 175.2
C4-C5-C6: 178.7
C5-C6-C7: 109.1
C5-C6-C8: 109.6
C5-C6-C9: 108.7
C7-C6-C8: 109.5
C7-C6-C9: 109.0
C8-C6-C9: 111.0
C6-C9-C10: 114.6
C9-C10-C11: 112.3

## C[P@](CC#CC(C)(C)CCCO)[C@@H]1S[C@@H](C#N)Cc2nnccc21

bond: length (Å)
C1-P2: 1.830
P2-C3: 1.855
C3-C4: 1.457
C4#C5: 1.210
C5-C6: 1.473
C6-C7: 1.532
C6-C8: 1.534
C6-C9: 1.541
C9-C10: 1.522
C10-C11: 1.517
C11-O12: 1.424
P2-C13: 1.881
C13-S14: 1.830
S14-C15: 1.815
C15-C16: 1.466
C16#N17: 1.157
C15-C18: 1.531
C18-C19: 1.498
C19:N20: 1.331
N20:N21: 1.330
N21:C22: 1.329
C22:C23: 1.390
C23:C24: 1.382
C24-C13: 1.497
C24:C19: 1.404
C1-H25: 1.090
C1-H26: 1.090
C1-H27: 1.090
C3-H28: 1.093
C3-H29: 1.092
C7-H30: 1.090
C7-H31: 1.091
C7-H32: 1.090
C8-H33: 1.089
C8-H34: 1.091
C8-H35: 1.088
C9-H36: 1.091
C9-H37: 1.094
C10-H38: 1.094
C10-H39: 1.091
C11-H40: 1.088
C11-H41: 1.095
O12-H42: 0.959
C13-H43: 1.092
C15-H44: 1.090
C18-H45: 1.090
C18-H46: 1.091
C22-H47: 1.081
C23-H48: 1.081

angle: value (degrees)
C1-P2-C3: 100.8
C1-P2-C13: 102.5
C3-P2-C13: 103.0
P2-C3-C4: 118.8
C3-C4-C5: 177.1
C4-C5-C6: 175.8
C5-C6-C7: 109.3
C5-C6-C8: 108.3
C5-C6-C9: 110.7
C7-C6-C8: 109.3
C7-C6-C9: 108.7
C8-C6-C9: 110.5
C6-C9-C10: 115.2
C9-C10-C11: 111.6